Computed heats of reaction (gas phase, 298.15 K, ±3 kJ/mol)

| reaction | type | heat of reaction (kJ/mol) | Gibbs energy of reaction (kJ/mol) | log10 K |
| --- | --- | --- | --- | --- |
| C=CC(COC)OC(C)=O + hydrogen ([H][H]) → CCC(COC)OC(C)=O | hydrogenation of the C=C bond | -133.4 | -99.0 | 17.3 |
| C=CC(COC)OC(C)=O + chlorine (ClCl) → C=CC(COC)OC(=O)CCl + hydrogen chloride (Cl) | chlorination of a saturated carbon | -97.7 | -93.6 | 16.4 |